Computed tautomers (gas phase, 298.15 K, ±3 kJ/mol):

tautomer A,tautomer B,ΔH (A to B) (kJ/mol),ΔG (A to B) (kJ/mol),B at equilibrium (%)
N#Cc1ccc(CC(C=O)C(=O)O)cc1,N#Cc1ccc(CC(=CO)C(=O)O)cc1,-12,-7,95
N#Cc1ccc(CC(C=O)C(=O)O)cc1,N#Cc1ccc(CC(C=O)=C(O)O)cc1,21,26,<1